Conformers of CC#C[C@@H](O)[C@@H](O)Cc1cccs1 (computed, isolated molecules, atoms numbered as in the SMILES, hydrogens last, from a machine-learned potential, ±0.004 eV)

| conformer | shape | relative energy (eV) |
| --- | --- | --- |
| 1 | C3-C4-O5-H18 52°; C3-C4-C6-O7 -175°; C4-C6-O7-H20 38°; C4-C6-C8-C9 -58°; C6-C8-C9-C10 103°; hydrogen bond O7-H···O5 2.15 Å | 0.000 |
| 2 | C3-C4-O5-H18 46°; C3-C4-C6-O7 -174°; C4-C6-O7-H20 41°; C4-C6-C8-C9 -62°; C6-C8-C9-C10 -77°; hydrogen bond O7-H···O5 2.14 Å | 0.018 |
| 3 | C3-C4-O5-H18 174°; C3-C4-C6-O7 179°; C4-C6-O7-H20 166°; C4-C6-C8-C9 -174°; C6-C8-C9-C10 95°; hydrogen bond O5-H···O7 2.23 Å | 0.028 |
| 4 | C3-C4-O5-H18 -38°; C3-C4-C6-O7 -64°; C4-C6-O7-H20 -45°; C4-C6-C8-C9 62°; C6-C8-C9-C10 74°; hydrogen bond O7-H···O5 2.21 Å | 0.052 |
| 5 | C3-C4-O5-H18 72°; C3-C4-C6-O7 -67°; C4-C6-O7-H20 179°; C4-C6-C8-C9 -180°; C6-C8-C9-C10 92° | 0.061 |